Enthalpies of homolysis, calculated (isolated molecules, 298.15 K, ±0.6 kcal/mol)

**C=CC(OC=N)c1ccc(F)cc1**

bond  radicals formed                                enthalpy of homolysis (kcal/mol)
C-O   C=C[CH]c1ccc(F)cc1 + N=C[O]                    60.0
C-H   C=C[C](OC=N)c1ccc(F)cc1 + hydrogen atom, [H]   80.0
C-C   vinyl radical, [CH]=C + N=CO[CH]c1ccc(F)cc1    87.4
C-C   C=C[CH]OC=N + Fc1cc[c]cc1                      87.4
N-H   C=CC(OC=[N])c1ccc(F)cc1 + hydrogen atom, [H]   99.0
C-O   C=CC([O])c1ccc(F)cc1 + [CH]=N                  99.4
C-H   C=CC(O[C]=N)c1ccc(F)cc1 + hydrogen atom, [H]   100.9
C-H   C=[C]C(OC=N)c1ccc(F)cc1 + hydrogen atom, [H]   109.5
C-H   [CH]=CC(OC=N)c1ccc(F)cc1 + hydrogen atom, [H]  111.9
C-H   C=CC(OC=N)c1[c]cc(F)cc1 + hydrogen atom, [H]   113.6
C-H   C=CC(OC=N)c1c[c]c(F)cc1 + hydrogen atom, [H]   115.1
C-F   C=CC(OC=N)c1cc[c]cc1 + fluorine atom, [F]      126.7

**C=CC(OC=N)c1ccc(OC)cc1**

bond  radicals formed                                  enthalpy of homolysis (kcal/mol)
C-O   C=C[CH]c1ccc(OC)cc1 + N=C[O]                     59.7
C-O   C=CC(OC=N)c1ccc([O])cc1 + methyl radical, [CH3]  64.6
C-H   C=C[C](OC=N)c1ccc(OC)cc1 + hydrogen atom, [H]    82.3
C-C   C=C[CH]OC=N + COc1cc[c]cc1                       87.6
C-C   vinyl radical, [CH]=C + COc1ccc([CH]OC=N)cc1     89.9
C-H   [CH2]Oc1ccc(C(C=C)OC=N)cc1 + hydrogen atom, [H]  97.5
N-H   C=CC(OC=[N])c1ccc(OC)cc1 + hydrogen atom, [H]    98.6
C-O   C=CC([O])c1ccc(OC)cc1 + [CH]=N                   98.6
C-H   C=CC(O[C]=N)c1ccc(OC)cc1 + hydrogen atom, [H]    100.6
C-O   C=CC(OC=N)c1cc[c]cc1 + methoxy radical, C[O]     102.0
C-H   C=[C]C(OC=N)c1ccc(OC)cc1 + hydrogen atom, [H]    109.4
C-H   [CH]=CC(OC=N)c1ccc(OC)cc1 + hydrogen atom, [H]   111.8
C-H   C=CC(OC=N)c1c[c]c(OC)cc1 + hydrogen atom, [H]    112.5
C-H   C=CC(OC=N)c1[c]cc(OC)cc1 + hydrogen atom, [H]    113.3